Ladder of single atoms of C and F, C9F8, computed

Start (Å):
C (0.00, 0.05, -0.03); C (-0.03, 1.29, -0.11); F (-0.08, 2.38, -0.09); C (0.01, 3.69, -0.07); F (0.04, 4.91, -0.01); F (-0.05, 6.22, -0.01); C (-0.03, 7.32, 0.04); F (2.64, 0.09, -0.05); F (2.56, 1.35, -0.03); F (2.59, 2.58, -0.00); F (2.65, 3.78, -0.08); F (2.55, 4.85, 0.08); C (2.56, 6.20, 0.03); C (2.56, 7.34, 0.11); C (1.29, 1.46, -0.10); C (1.22, 3.80, -0.14); C (1.35, 6.22, 0.04)

Relaxed: C3F3, C4F2, C2F and F2
Energy released: 95.6 eV, ±2%

Heated to 2200 K, 1.5 ps at each temperature: C5F4, C4F2 and F2 (fluorine)


Snake of single atoms of Cl, Cl12

Start (Å):
Cl -0.04 -0.00 -0.05
Cl 0.92 1.81 -0.01
Cl 2.66 2.81 -0.01
Cl 4.30 1.35 -0.03
Cl 5.43 -0.25 -0.04
Cl 6.58 -1.95 0.01
Cl 8.27 -2.70 -0.07
Cl 9.66 -1.29 0.11
Cl 10.77 0.70 -0.06
Cl 12.02 2.30 0.09
Cl 13.89 2.41 0.05
Cl 15.12 0.91 -0.02

Relaxed: 5 Cl2 and 2 Cl
Energy released: 9.9 eV, ±2%

Relaxed positions (Å):
Cl (1.42, 0.73, -0.03); Cl (0.78, 2.60, 0.06); Cl (3.32, 4.05, 0.03); Cl (5.21, 1.42, -0.06); Cl (6.40, -0.17, -0.10); Cl (6.46, -3.67, -0.02); Cl (8.14, -4.72, -0.21); Cl (9.55, -1.67, -0.10); Cl (10.07, 0.25, 0.04); Cl (10.79, 3.40, 0.30); Cl (13.66, 2.93, 0.01); Cl (13.80, 0.95, 0.05)


Table of single atoms of N, N22

Start (Å):
N -2.83 -1.99 -0.04
N -1.48 -1.86 -0.04
N -0.00 -1.86 -0.00
N 1.22 -2.01 -0.04
N 2.69 -1.99 -0.03
N 2.93 -0.85 0.02
N 2.84 0.56 0.03
N 3.00 1.90 -0.14
N 1.62 1.96 -0.04
N 0.07 2.00 0.07
N -1.33 2.02 -0.03
N -2.60 1.84 -0.01
N -2.93 0.87 0.03
N -2.95 -0.61 -0.02
N -2.96 -1.99 -1.49
N -2.83 -2.08 -3.02
N -2.93 1.90 -1.47
N -3.03 1.90 -3.05
N 2.83 -1.95 -1.47
N 2.99 -2.07 -2.96
N 2.93 2.02 -1.48
N 2.95 1.94 -2.99

Relaxed: 2 N3 and 8 N2 (nitrogen)
Energy released: 1719 kcal/mol, ±2%

Relaxed positions (Å):
N -2.70 -2.31 0.36
N -3.04 -1.33 0.01
N 0.60 -1.71 0.57
N 1.69 -1.84 0.46
N 5.07 -1.56 0.48
N 4.61 -1.75 1.55
N 4.14 -1.93 2.61
N 3.17 1.03 1.51
N 2.64 1.98 1.35
N -1.39 1.41 1.19
N -1.90 2.47 1.26
N -2.41 3.53 1.33
N -4.91 1.44 0.91
N -5.88 0.96 0.69
N -4.91 -2.11 -3.75
N -3.84 -2.04 -3.49
N -4.46 3.42 -4.43
N -4.55 3.45 -5.53
N 5.10 -2.47 -5.05
N 5.09 -1.63 -5.76
N 3.84 0.68 -1.86
N 4.23 -0.02 -2.60

Heated to 2200 K, 1.5 ps at each temperature: 11 N2 (nitrogen)